Conformers, computed (gas phase, atoms numbered as in the SMILES, hydrogens last, machine-learned potential, ±0.1 kcal/mol):

**C=C[C@H](OC)OC/C=C\OC**

conformer: shape, energy above the lowest (kcal/mol)
1: C1-C2-C3-O4 132°; C2-C3-O4-C5 -62°; C2-C3-O6-C7 -167°; C3-O6-C7-C8 75°; O6-C7-C8-C9 -119°, 0.00
2: C1-C2-C3-O4 -7°; C2-C3-O4-C5 173°; C2-C3-O6-C7 63°; C3-O6-C7-C8 177°; O6-C7-C8-C9 -127°, 0.41
3: C1-C2-C3-O4 -4°; C2-C3-O4-C5 175°; C2-C3-O6-C7 61°; C3-O6-C7-C8 172°; O6-C7-C8-C9 -128°, 0.44
4: C1-C2-C3-O4 -4°; C2-C3-O4-C5 176°; C2-C3-O6-C7 61°; C3-O6-C7-C8 168°; O6-C7-C8-C9 -126°, 0.46
5: C1-C2-C3-O4 -130°; C2-C3-O4-C5 174°; C2-C3-O6-C7 -80°; C3-O6-C7-C8 179°; O6-C7-C8-C9 127°, 1.53

**NNC1CNCNC1**

1: H9-N1-N2-C3 30°; N1-N2-C3-C4 74°; N2 on C3 equatorial, 0.00
2: H9-N1-N2-C3 -155°; N1-N2-C3-C4 71°; N2 on C3 equatorial, 0.35
3: H9-N1-N2-C3 151°; N1-N2-C3-C4 53°; N2 on C3 axial, 0.69
4: H9-N1-N2-C3 90°; N1-N2-C3-C4 -63°; N2 on C3 equatorial, 1.09
5: H9-N1-N2-C3 -86°; N1-N2-C3-C4 -67°; N2 on C3 equatorial, 1.16

**NS(=O)(=O)[C@H]1CCc2ncoc2C1**

1: H14-N1-S2-O3 -7°; N1-S2-C5-C6 -61°, 0.00
2: H14-N1-S2-O3 128°; N1-S2-C5-C6 64°, 0.09
3: H14-N1-S2-O3 -123°; N1-S2-C5-C6 167°, 1.71
4: H14-N1-S2-O3 2°; N1-S2-C5-C6 -75°, 2.12
5: H14-N1-S2-O3 -129°; N1-S2-C5-C6 57°, 2.17

**C=C[C@H]1CC[C@H](c2ccc(OC)cc2)C1=O**

1: C1-C2-C3-C4 11°; C5-C6-C7-C8 175°; C9-C10-O11-C12 0°, 0.00
2: C1-C2-C3-C4 12°; C5-C6-C7-C8 4°; C9-C10-O11-C12 0°, 0.02
3: C1-C2-C3-C4 125°; C5-C6-C7-C8 -65°; C9-C10-O11-C12 -179°, 0.54
4: C1-C2-C3-C4 124°; C5-C6-C7-C8 4°; C9-C10-O11-C12 -180°, 0.64

**C=C[C@H]1CC[C@@H](c2ccc(OC)cc2)C1=O**

1: C1-C2-C3-C4 2°; C5-C6-C7-C8 -117°; C9-C10-O11-C12 0°, 0.00
2: C1-C2-C3-C4 1°; C5-C6-C7-C8 65°; C9-C10-O11-C12 1°, 0.13
3: C1-C2-C3-C4 -133°; C5-C6-C7-C8 -125°; C9-C10-O11-C12 -1°, 0.35
4: C1-C2-C3-C4 -138°; C5-C6-C7-C8 -116°; C9-C10-O11-C12 -179°, 0.54
5: C1-C2-C3-C4 4°; C5-C6-C7-C8 -180°; C9-C10-O11-C12 178°, 0.69

**CN(C)CC(O)(O)F**

1: C1-N2-C4-C5 -87°; N2-C4-C5-O6 -40°; C4-C5-O6-H17 29°; C4-C5-O7-H18 170°; hydrogen bond O6-H···N2 2.05 Å, 0.00
2: C1-N2-C4-C5 84°; N2-C4-C5-O6 -86°; C4-C5-O6-H17 166°; C4-C5-O7-H18 -24°; hydrogen bond O7-H···N2 2.02 Å, 0.71
3: C1-N2-C4-C5 66°; N2-C4-C5-O6 63°; C4-C5-O6-H17 168°; C4-C5-O7-H18 -168°, 7.24